## Effects of one substituent, computed (isolated molecules, 298.15 K, machine-learned potential, ±0.6 kcal/mol)

### Bond dissociation enthalpy

substituent,molecule,product,bond dissociation enthalpy (kcal/mol)
silyl,CC(=O)OC(=O)CC(=O)[SiH3],[CH2]C(=O)OC(C)=O + O=[C][SiH3],69.4
H,CC(=O)OC(=O)CC=O,[CH2]C(=O)OC(C)=O + [CH]=O,77.8
acetyl,CC(=O)OC(=O)CC(=O)C(C)=O,[CH2]C(=O)OC(C)=O + CC(=O)[C]=O,78.4
ethyl,CCC(=O)CC(=O)OC(C)=O,CC[C]=O + [CH2]C(=O)OC(C)=O,78.6
difluoromethyl,CC(=O)OC(=O)CC(=O)C(F)F,[CH2]C(=O)OC(C)=O + O=[C]C(F)F,80.7
hydroxy,CC(=O)OC(=O)CC(=O)O,[CH2]C(=O)OC(C)=O + O=[C]O,86.7

### Deprotonation enthalpy

substituent,molecule,product,deprotonation enthalpy (kcal/mol)
carboxy,O=C(O)COC(=O)Cc1ccccc1,O=C(O)COC(=O)[CH-]c1ccccc1,334.9
methylsulfonyl,CS(=O)(=O)COC(=O)Cc1ccccc1,CS(=O)(=O)COC(=O)[CH-]c1ccccc1,338.2
nitro,O=C(Cc1ccccc1)OC[N+](=O)[O-],O=C([CH-]c1ccccc1)OC[N+](=O)[O-],339.1
cyano,N#CCOC(=O)Cc1ccccc1,N#CCOC(=O)[CH-]c1ccccc1,341.3
bromo,O=C(Cc1ccccc1)OCBr,O=C([CH-]c1ccccc1)OCBr,341.4
chloro,O=C(Cc1ccccc1)OCCl,O=C([CH-]c1ccccc1)OCCl,342.8
carbamoyl,NC(=O)COC(=O)Cc1ccccc1,NC(=O)COC(=O)[CH-]c1ccccc1,342.9
trifluoromethyl,O=C(Cc1ccccc1)OCC(F)(F)F,O=C([CH-]c1ccccc1)OCC(F)(F)F,343.9
fluoro,O=C(Cc1ccccc1)OCF,O=C([CH-]c1ccccc1)OCF,344.7
acetyl,CC(=O)COC(=O)Cc1ccccc1,CC(=O)COC(=O)[CH-]c1ccccc1,344.9
formyl,O=CCOC(=O)Cc1ccccc1,O=CCOC(=O)[CH-]c1ccccc1,345.0
hydroxy,O=C(Cc1ccccc1)OCO,O=C([CH-]c1ccccc1)OCO,345.5
acetamido,CC(=O)NCOC(=O)Cc1ccccc1,CC(=O)NCOC(=O)[CH-]c1ccccc1,345.6
mercapto,O=C(Cc1ccccc1)OCS,O=C([CH-]c1ccccc1)OCS,346.2
acetoxy,CC(=O)OCOC(=O)Cc1ccccc1,CC(=O)OCOC(=O)[CH-]c1ccccc1,346.9
methoxycarbonyl,COC(=O)COC(=O)Cc1ccccc1,COC(=O)COC(=O)[CH-]c1ccccc1,348.2
methoxy,COCOC(=O)Cc1ccccc1,COCOC(=O)[CH-]c1ccccc1,348.2
amino,NCOC(=O)Cc1ccccc1,NCOC(=O)[CH-]c1ccccc1,348.3
hydroxymethyl,O=C(Cc1ccccc1)OCCO,O=C([CH-]c1ccccc1)OCCO,348.4
ethynyl,C#CCOC(=O)Cc1ccccc1,C#CCOC(=O)[CH-]c1ccccc1,348.6
methylthio,CSCOC(=O)Cc1ccccc1,CSCOC(=O)[CH-]c1ccccc1,349.1
aminomethyl,NCCOC(=O)Cc1ccccc1,NCCOC(=O)[CH-]c1ccccc1,349.8
phenyl,O=C(Cc1ccccc1)OCc1ccccc1,O=C([CH-]c1ccccc1)OCc1ccccc1,350.2
dimethylamino,CN(C)COC(=O)Cc1ccccc1,CN(C)COC(=O)[CH-]c1ccccc1,351.5
cyclopropyl,O=C(Cc1ccccc1)OCC1CC1,O=C([CH-]c1ccccc1)OCC1CC1,351.6
vinyl,C=CCOC(=O)Cc1ccccc1,C=CCOC(=O)[CH-]c1ccccc1,351.7
benzyl,O=C(Cc1ccccc1)OCCc1ccccc1,O=C([CH-]c1ccccc1)OCCc1ccccc1,351.7
tert-butyl,CC(C)(C)COC(=O)Cc1ccccc1,CC(C)(C)COC(=O)[CH-]c1ccccc1,351.9
methyl,CCOC(=O)Cc1ccccc1,CCOC(=O)[CH-]c1ccccc1,352.6
H,COC(=O)Cc1ccccc1,COC(=O)[CH-]c1ccccc1,352.7
ethyl,CCCOC(=O)Cc1ccccc1,CCCOC(=O)[CH-]c1ccccc1,352.7
isopropyl,CC(C)COC(=O)Cc1ccccc1,CC(C)COC(=O)[CH-]c1ccccc1,353.0
allyl,C=CCCOC(=O)Cc1ccccc1,C=CCCOC(=O)[CH-]c1ccccc1,353.0

### Exchange of chlorine for hydroxyl with O

substituent,molecule,product,reaction enthalpy (kcal/mol)
carboxy,COC(=O)CC(Cl)C(=O)O,COC(=O)CC(O)C(=O)O + Cl,-1.3
carbamoyl,COC(=O)CC(Cl)C(N)=O,COC(=O)CC(O)C(N)=O + Cl,-0.5
formyl,COC(=O)CC(Cl)C=O,COC(=O)CC(O)C=O + Cl,1.5
tert-butyl,COC(=O)CC(Cl)C(C)(C)C,COC(=O)CC(O)C(C)(C)C + Cl,2.3
methyl,COC(=O)CC(C)Cl,COC(=O)CC(C)O + Cl,2.4
cyclobutyl,COC(=O)CC(Cl)C1CCC1,COC(=O)CC(O)C1CCC1 + Cl,3.1
H,COC(=O)CCCl,COC(=O)CCO + Cl,3.4
silyl,COC(=O)CC([SiH3])Cl,COC(=O)CC(O)[SiH3] + Cl,5.0